Electron affinities of radicals, calculated (gas phase, 298.15 K, ±0.02 eV):

| radical | anion | electron affinity (eV) |
| --- | --- | --- |
| [NH]Cc1cc([N+](=O)[O-])no1 | [NH-]Cc1cc([N+](=O)[O-])no1 | 1.741 |
| CSCC(C)(C)C([NH])=O | CSCC(C)(C)C([NH-])=O | 2.989 |
| CC[CH]C(=O)Nc1cccc(C(N)=O)c1 | CC[CH-]C(=O)Nc1cccc(C(N)=O)c1 | 2.052 |
| CCCC(=O)[N]c1cccc(C(N)=O)c1 | CCCC(=O)[N-]c1cccc(C(N)=O)c1 | 3.019 |
| CCCC(=O)Nc1cccc(C([NH])=O)c1 | CCCC(=O)Nc1cccc(C([NH-])=O)c1 | 3.167 |
| [CH2]C(=O)NC1CCN(N(C)C)C1 | [CH2-]C(=O)NC1CCN(N(C)C)C1 | 1.599 |
| CC(=O)[N]C1CCN(N(C)C)C1 | CC(=O)[N-]C1CCN(N(C)C)C1 | 2.837 |
| [CH2]S(=O)(=O)CC(=O)COS(C)(=O)=O | [CH2-]S(=O)(=O)CC(=O)COS(C)(=O)=O | 3.014 |
| CS(=O)(=O)[CH]C(=O)COS(C)(=O)=O | CS(=O)(=O)[CH-]C(=O)COS(C)(=O)=O | 3.780 |
| CS(=O)(=O)CC(=O)[CH]OS(C)(=O)=O | CS(=O)(=O)CC(=O)[CH-]OS(C)(=O)=O | 3.001 |
| [CH2]S(=O)(=O)OCC(=O)CS(C)(=O)=O | [CH2-]S(=O)(=O)OCC(=O)CS(C)(=O)=O | 3.033 |
| [O]C(=O)N1CCOC(O)C1 | O=C([O-])N1CCOC(O)C1 | 3.901 |
| [O]C1CN(C(=O)O)CCO1 | O=C(O)N1CCOC([O-])C1 | 2.756 |
| [CH2]C(=O)C=C(O)C=O | [CH2-]C(=O)C=C(O)C=O | 2.787 |
| CC(=O)C=C([O])C=O | CC(=O)C=C([O-])C=O | 3.301 |
| [O]C(=O)C(Cc1ccc(C(F)(F)F)cc1)N=O | O=NC(Cc1ccc(C(F)(F)F)cc1)C(=O)[O-] | 4.363 |